Reaction enthalpies from bond strengths, calculated (gas phase, 298.15 K, bond dissociation enthalpies in kcal/mol, ±0.5 kcal/mol)

Nc1c[nH]c(Cl)n1 + hydrogen sulfide, S -> NS + Clc1ncc[nH]1: ΔH 15.1 kcal/mol
  broken: N-C in Nc1c[nH]c(Cl)n1 108.9, S-H in hydrogen sulfide, S 90.9
  formed: N-S in NS 66.6, C-H in Clc1ncc[nH]1 118.1